## Conformers (calculated, isolated molecules, atoms numbered as in the SMILES, hydrogens last, ±0.4 kJ/mol)

### CC(=O)O[C@H]1CCC[C@@H]1O

conformer	shape	relative energy (kJ/mol)
1	C1-C2-O4-C5 -179°; C2-O4-C5-C6 177°; C8-C9-O10-H22 -177°; hydrogen bond O10-H···O3 2.11 Å	0.0
2	C1-C2-O4-C5 -176°; C2-O4-C5-C6 174°; C8-C9-O10-H22 -173°; hydrogen bond O10-H···O3 2.10 Å	0.2
3	C1-C2-O4-C5 -179°; C2-O4-C5-C6 166°; C8-C9-O10-H22 177°	9.4
4	C1-C2-O4-C5 180°; C2-O4-C5-C6 77°; C8-C9-O10-H22 180°	11.9
5	C1-C2-O4-C5 -179°; C2-O4-C5-C6 83°; C8-C9-O10-H22 59°	13.1

### CC(=O)CCC(=O)/C=C(/O)C#N

conformer	shape	relative energy (kJ/mol)
1	C1-C2-C4-C5 156°; C2-C4-C5-C6 -67°; C4-C5-C6-O7 -6°; C5-C6-C8-C9 177°; C8-C9-O10-H21 -180°	0.0
2	C1-C2-C4-C5 -157°; C2-C4-C5-C6 66°; C4-C5-C6-O7 8°; C5-C6-C8-C9 178°; C8-C9-O10-H21 178°	0.1
3	C1-C2-C4-C5 180°; C2-C4-C5-C6 180°; C4-C5-C6-O7 0°; C5-C6-C8-C9 180°; C8-C9-O10-H21 -180°	4.7
4	C1-C2-C4-C5 176°; C2-C4-C5-C6 176°; C4-C5-C6-O7 -1°; C5-C6-C8-C9 177°; C8-C9-O10-H21 179°	4.8

### CC(=O)CCC(=O)/C=C(\O)C#N

conformer	shape	relative energy (kJ/mol)
1	C1-C2-C4-C5 -171°; C2-C4-C5-C6 65°; C4-C5-C6-O7 20°; C5-C6-C8-C9 -178°; C8-C9-O10-H21 -1°; hydrogen bond O10-H···O7 1.68 Å	0.0
2	C1-C2-C4-C5 162°; C2-C4-C5-C6 -65°; C4-C5-C6-O7 -12°; C5-C6-C8-C9 179°; C8-C9-O10-H21 0°; hydrogen bond O10-H···O7 1.68 Å	0.0
3	C1-C2-C4-C5 -175°; C2-C4-C5-C6 64°; C4-C5-C6-O7 26°; C5-C6-C8-C9 -178°; C8-C9-O10-H21 0°; hydrogen bond O10-H···O7 1.67 Å	0.2
4	C1-C2-C4-C5 180°; C2-C4-C5-C6 180°; C4-C5-C6-O7 0°; C5-C6-C8-C9 -180°; C8-C9-O10-H21 0°; hydrogen bond O10-H···O7 1.68 Å	4.9

### C=C[C@H](N/C=C/Br)C(C)C

conformer	shape	relative energy (kJ/mol)
1	C1-C2-C3-N4 4°; C2-C3-N4-C5 73°; C3-N4-C5-C6 6°; C2-C3-C8-C9 69°	0.0
2	C1-C2-C3-N4 -1°; C2-C3-N4-C5 78°; C3-N4-C5-C6 -150°; C2-C3-C8-C9 69°	2.0
3	C1-C2-C3-N4 -111°; C2-C3-N4-C5 67°; C3-N4-C5-C6 -143°; C2-C3-C8-C9 -178°	3.7
4	C1-C2-C3-N4 -130°; C2-C3-N4-C5 166°; C3-N4-C5-C6 -12°; C2-C3-C8-C9 -70°	4.5
5	C1-C2-C3-N4 -9°; C2-C3-N4-C5 137°; C3-N4-C5-C6 -6°; C2-C3-C8-C9 -171°	5.9

### CC[C@H]1C(=O)N[C@H]1OC(C)=O

conformer	shape	relative energy (kJ/mol)
1	C1-C2-C3-C4 -177°; N6-C7-O8-C9 -69°; C7-O8-C9-C10 -178°	0.0
2	C1-C2-C3-C4 74°; N6-C7-O8-C9 -69°; C7-O8-C9-C10 -179°	0.3
3	C1-C2-C3-C4 -33°; N6-C7-O8-C9 -69°; C7-O8-C9-C10 -180°	4.0
4	C1-C2-C3-C4 72°; N6-C7-O8-C9 -176°; C7-O8-C9-C10 179°	5.2
5	C1-C2-C3-C4 176°; N6-C7-O8-C9 -161°; C7-O8-C9-C10 178°	7.9

### CC[C@H]1C(=O)N[C@@H]1OC(C)=O

conformer	shape	relative energy (kJ/mol)
1	C1-C2-C3-C4 74°; N6-C7-O8-C9 69°; C7-O8-C9-C10 -179°	0.0
2	C1-C2-C3-C4 -173°; N6-C7-O8-C9 69°; C7-O8-C9-C10 180°	0.0
3	C1-C2-C3-C4 -47°; N6-C7-O8-C9 69°; C7-O8-C9-C10 179°	0.9
4	C1-C2-C3-C4 74°; N6-C7-O8-C9 -174°; C7-O8-C9-C10 -179°	5.2
5	C1-C2-C3-C4 -178°; N6-C7-O8-C9 171°; C7-O8-C9-C10 -178°	7.2